Computed electron affinities of radicals (isolated molecules, 298.15 K, ±2 kJ/mol)

radical: anion | electron affinity (kJ/mol)
- [CH2]S(=O)(=O)Oc1cccc(Cc2ccccc2)c1: [CH2-]S(=O)(=O)Oc1cccc(Cc2ccccc2)c1 | 265.9
- [CH2]S(=O)Cc1cccc(C(=O)O)c1: [CH2-]S(=O)Cc1cccc(C(=O)O)c1 | 198.6
- CS(=O)[CH]c1cccc(C(=O)O)c1: CS(=O)[CH-]c1cccc(C(=O)O)c1 | 209.7
- CS(=O)Cc1cccc(C([O])=O)c1: CS(=O)Cc1cccc(C(=O)[O-])c1 | 375.2
- [CH2]S(=O)c1cccc(CC(N)=O)c1: [CH2-]S(=O)c1cccc(CC(N)=O)c1 | 224.5
- CS(=O)c1cccc([CH]C(N)=O)c1: CS(=O)c1cccc([CH-]C(N)=O)c1 | 217.4
- CS(=O)c1cccc(CC([NH])=O)c1: CS(=O)c1cccc(CC([NH-])=O)c1 | 323.8
- [CH2]S(=O)c1cccc(CC=O)c1: [CH2-]S(=O)c1cccc(CC=O)c1 | 212.0
- CS(=O)c1cccc([CH]C=O)c1: CS(=O)c1cccc([CH-]C=O)c1 | 244.7